## Computed bonds broken and formed (isolated molecules, 298.15 K, bond dissociation enthalpies in kcal/mol, ±0.5 kcal/mol)

CCCOS(=O)(=O)O + Br -> CCBr + COS(=O)(=O)O
Broken: C-C in CCCOS(=O)(=O)O 92.2, Br-H in Br 87.2
Formed: C-Br in CCBr 70.9, C-H in COS(=O)(=O)O 101.7
ΔH = 179.4 - 172.6 = 6.8 kcal/mol